Distorted molecules: calculated positions (Å), displacements from the relaxed shape (Å), forces (eV/Å, ±0.009) and work on the way back, half of force times distance (eV); atoms in the order of the SMILES, hydrogens last

**CS(=O)(=O)[C@](O)(C#N)CC(F)F**

C1: at (2.19, 0.58, 1.32); moved by (0.00, 0.00, 0.00); force (0.01, -0.01, -0.01); work (0.00)
S2: at (1.24, 0.32, -0.14); moved by (0.00, 0.00, 0.00); force (0.05, 0.08, 0.01); work (0.00)
O3: at (1.82, -0.73, -0.93); moved by (0.00, 0.00, 0.00); force (-0.03, -0.01, -0.02); work (0.00)
O4: at (0.95, 1.60, -0.73); moved by (0.00, 0.00, 0.00); force (0.01, -0.06, -0.02); work (0.00)
C5: at (-0.38, -0.28, 0.49); moved by (0.00, 0.00, 0.00); force (-0.04, 0.12, 0.15); work (0.00)
O6: at (-0.98, 0.74, 1.23); moved by (0.00, 0.00, 0.00); force (0.12, -0.18, 0.00); work (0.00)
C7: at (-0.11, -1.39, 1.41); moved by (0.00, 0.00, 0.00); force (-0.01, 0.00, -0.04); work (0.00)
N8: at (0.14, -2.27, 2.12); moved by (0.00, 0.00, 0.00); force (0.00, -0.01, 0.01); work (0.00)
C9: at (-1.21, -0.80, -0.69); moved by (0.00, 0.00, 0.00); force (-0.43, 0.64, 0.31); work (0.00)
C10: at (-1.51, 0.21, -1.78); moved by (0.00, 0.00, 0.00); force (-1.69, 1.28, 0.55); work (0.00)
F11: at (-2.36, -0.36, -2.66); moved by (0.00, 0.00, 0.00); force (0.31, 0.81, 0.76); work (0.00)
F12: at (-2.28, 1.50, -1.13); moved by (-0.13, 0.21, 0.11); force (2.14, -3.43, -1.60); work (0.59)
H13: at (3.09, 1.10, 0.99); moved by (0.00, 0.00, 0.00); force (-0.01, -0.01, 0.00); work (0.00)
H14: at (2.44, -0.39, 1.75); moved by (0.00, 0.00, 0.00); force (-0.01, 0.01, 0.00); work (0.00)
H15: at (1.62, 1.19, 2.00); moved by (0.00, 0.00, 0.00); force (-0.01, 0.00, 0.00); work (0.00)
H16: at (-1.29, 1.41, 0.60); moved by (0.00, 0.00, 0.00); force (-0.15, 0.08, -0.17); work (0.00)
H17: at (-0.69, -1.64, -1.15); moved by (0.00, 0.00, 0.00); force (0.01, 0.06, -0.16); work (0.00)
H18: at (-2.16, -1.15, -0.29); moved by (0.00, 0.00, 0.00); force (0.01, -0.03, 0.01); work (0.00)
H19: at (-0.64, 0.58, -2.31); moved by (0.00, 0.00, 0.00); force (-0.29, 0.66, 0.21); work (0.00)

Sum of the work: 0.59 eV. Energy above the relaxed shape: 0.78 eV

**COc1ccc(C(CC=O)(OC)OC)cc1**

C1: at (-1.80, -0.45, -4.57); moved by (0.03, -0.07, 0.03); force (1.46, 5.84, -1.08); work (0.20)
O2: at (-0.53, 0.12, -4.05); moved by (0.06, 0.01, 0.07); force (-1.72, -0.93, -3.82); work (0.19)
C3: at (-0.26, 0.04, -2.77); moved by (0.13, -0.03, 0.01); force (-13.55, -5.33, -1.05); work (0.81)
C4: at (0.77, 0.51, -2.36); moved by (-0.08, -0.05, -0.02); force (13.92, 5.97, 4.21); work (0.75)
C5: at (1.11, 0.64, -1.01); moved by (-0.03, 0.07, -0.02); force (-1.10, -1.51, 0.83); work (0.04)
C6: at (0.18, 0.10, -0.06); moved by (-0.04, -0.01, -0.01); force (6.03, 3.39, 2.95); work (0.15)
C7: at (0.59, 0.16, 1.44); moved by (-0.01, 0.04, 0.02); force (0.85, -2.21, -0.77); work (0.06)
C8: at (1.74, -0.95, 1.66); moved by (0.07, -0.02, -0.07); force (-2.69, 1.35, 4.38); work (0.26)
C9: at (1.08, -2.29, 1.62); moved by (-0.05, 0.03, 0.06); force (0.76, -0.47, -4.01); work (0.15)
O10: at (1.14, -3.15, 2.44); moved by (0.01, 0.00, 0.00); force (-0.26, -0.30, 1.23); work (0.00)
O11: at (-0.54, -0.13, 2.20); moved by (0.04, -0.02, 0.05); force (-0.68, -0.42, 0.00); work (0.01)
C12: at (-0.39, -0.24, 3.64); moved by (0.02, -0.05, 0.08); force (-2.28, 5.02, -1.95); work (0.23)
O13: at (1.16, 1.34, 1.83); moved by (-0.04, -0.01, 0.04); force (1.07, 0.71, 0.07); work (0.02)
C14: at (0.32, 2.45, 1.65); moved by (-0.04, -0.03, 0.03); force (1.54, 1.72, -1.55); work (0.08)
C15: at (-0.97, -0.32, -0.42); moved by (0.03, 0.05, 0.07); force (-6.98, -3.24, -4.62); work (0.35)
C16: at (-1.27, -0.40, -1.84); moved by (0.04, 0.00, 0.02); force (-0.38, -0.21, 0.24); work (0.01)
H17: at (-2.67, 0.14, -4.25); moved by (-0.01, -0.06, -0.07); force (0.20, -0.12, 0.53); work (0.02)
H18: at (-1.77, -0.23, -5.65); moved by (0.03, 0.02, 0.03); force (0.39, -0.22, 0.23); work (-0.01)
H19: at (-1.92, -1.41, -4.42); moved by (0.04, 0.02, -0.06); force (-0.28, -4.62, 1.07); work (0.08)
H20: at (1.58, 0.86, -3.08); moved by (0.03, -0.07, -0.01); force (-1.19, -0.29, 0.61); work (0.01)
H21: at (2.06, 1.01, -0.63); moved by (-0.03, 0.04, 0.02); force (-0.26, 0.04, -0.40); work (0.00)
H22: at (2.53, -0.77, 1.03); moved by (0.03, 0.01, 0.00); force (1.48, -0.04, -1.73); work (-0.02)
H23: at (2.12, -0.79, 2.73); moved by (0.07, 0.01, -0.01); force (-0.41, -0.18, -1.42); work (0.01)
H24: at (0.68, -2.55, 0.54); moved by (-0.04, 0.01, -0.02); force (0.08, 0.46, 1.78); work (0.02)
H25: at (0.22, 0.63, 3.94); moved by (0.03, -0.02, 0.01); force (-0.14, -0.58, 0.35); work (-0.01)
H26: at (-1.43, -0.10, 4.02); moved by (-0.02, 0.03, 0.04); force (1.09, -0.42, -0.14); work (0.02)
H27: at (0.03, -1.11, 3.85); moved by (-0.02, 0.02, -0.01); force (1.71, -3.79, 1.37); work (0.06)
H28: at (0.06, 2.58, 0.57); moved by (0.03, 0.00, -0.02); force (-0.54, -0.45, 0.82); work (0.02)
H29: at (0.93, 3.36, 1.82); moved by (-0.03, 0.02, -0.08); force (-0.17, -0.69, 0.35); work (0.02)
H30: at (-0.47, 2.42, 2.34); moved by (0.04, 0.00, 0.07); force (-1.31, 0.03, 0.40); work (0.01)
H31: at (-1.81, -0.74, 0.18); moved by (-0.08, -0.01, -0.04); force (1.14, 0.61, 0.22); work (0.05)
H32: at (-2.30, -0.81, -2.21); moved by (-0.03, -0.03, -0.04); force (2.22, 0.88, 0.91); work (0.06)

Sum of the work: 3.64 eV. Energy above the relaxed shape: 3.36 eV

**CC(=N)OCCc1ccccc1**

C1: at (2.30, 1.36, -3.52); moved by (0.00, 0.00, 0.00); force (-0.01, 0.01, -0.02); work (0.00)
C2: at (1.50, 0.54, -2.55); moved by (0.00, 0.00, 0.00); force (0.00, 0.00, -0.02); work (0.00)
N3: at (0.60, -0.32, -2.80); moved by (0.00, 0.00, 0.00); force (0.00, 0.00, 0.02); work (0.00)
O4: at (1.85, 0.84, -1.29); moved by (0.00, 0.00, 0.00); force (0.00, -0.01, 0.02); work (0.00)
C5: at (1.17, 0.14, -0.24); moved by (0.00, 0.00, 0.00); force (-0.02, 0.03, -0.02); work (0.00)
C6: at (-0.17, 0.78, 0.07); moved by (0.00, 0.00, 0.00); force (0.04, 0.01, 0.02); work (0.00)
C7: at (-0.86, 0.01, 1.16); moved by (0.00, 0.00, 0.00); force (-0.03, -0.02, 0.01); work (0.00)
C8: at (-1.61, -1.13, 0.85); moved by (0.00, 0.00, 0.00); force (0.03, -0.02, -0.45); work (0.00)
C9: at (-2.22, -1.87, 1.86); moved by (0.00, 0.00, 0.00); force (0.25, 0.02, -2.43); work (0.00)
C10: at (-2.04, -1.43, 3.11); moved by (0.04, 0.06, -0.08); force (-2.98, -3.63, 4.93); work (0.37)
C11: at (-1.34, -0.36, 3.51); moved by (0.00, 0.00, 0.00); force (1.39, 1.98, -0.32); work (0.00)
C12: at (-0.73, 0.38, 2.50); moved by (0.00, 0.00, 0.00); force (0.27, 0.38, -0.01); work (0.00)
H13: at (2.12, 2.42, -3.34); moved by (0.00, 0.00, 0.00); force (0.00, -0.02, 0.00); work (0.00)
H14: at (3.36, 1.17, -3.37); moved by (0.00, 0.00, 0.00); force (0.00, 0.00, 0.01); work (0.00)
H15: at (2.02, 1.11, -4.54); moved by (0.00, 0.00, 0.00); force (0.00, 0.01, 0.00); work (0.00)
H16: at (0.49, -0.42, -3.80); moved by (0.00, 0.00, 0.00); force (-0.01, 0.00, -0.02); work (0.00)
H17: at (1.03, -0.90, -0.54); moved by (0.00, 0.00, 0.00); force (0.00, 0.00, 0.00); work (0.00)
H18: at (1.83, 0.19, 0.61); moved by (0.00, 0.00, 0.00); force (0.00, 0.00, 0.01); work (0.00)
H19: at (-0.78, 0.78, -0.83); moved by (0.00, 0.00, 0.00); force (0.00, 0.00, -0.01); work (0.00)
H20: at (-0.01, 1.81, 0.38); moved by (0.00, 0.00, 0.00); force (0.00, -0.01, -0.01); work (0.00)
H21: at (-1.72, -1.42, -0.18); moved by (0.00, 0.00, 0.00); force (0.03, 0.03, -0.06); work (0.00)
H22: at (-2.80, -2.75, 1.60); moved by (0.00, 0.00, 0.00); force (0.03, 0.07, 0.21); work (0.00)
H23: at (-2.56, -2.07, 3.97); moved by (0.00, 0.00, 0.00); force (1.10, 1.33, -1.81); work (0.00)
H24: at (-1.23, -0.06, 4.54); moved by (0.00, 0.00, 0.00); force (-0.12, -0.18, -0.04); work (0.00)
H25: at (-0.16, 1.26, 2.75); moved by (0.00, 0.00, 0.00); force (0.03, 0.04, -0.05); work (0.00)

Sum of the work: 0.37 eV. Energy above the relaxed shape: 0.38 eV

**C/C(=C\c1ccc([N+](=O)[O-])cc1)P(C)C**

C1: at (2.33, 0.48, 0.15); moved by (0.14, -0.04, 0.01); force (-8.16, 1.82, -2.67); work (0.62)
C2: at (0.86, 1.13, 0.61); moved by (-0.04, 0.05, -0.06); force (-0.86, -3.36, -1.08); work (0.03)
C3: at (-0.40, 0.42, 0.71); moved by (-0.11, -0.03, 0.10); force (3.75, 7.78, 1.67); work (0.24)
C4: at (-0.69, -0.80, 0.21); moved by (-0.10, 0.05, 0.22); force (14.21, 8.79, -11.80); work (1.79)
C5: at (0.03, -1.25, -1.08); moved by (0.01, 0.04, 0.12); force (-1.32, 0.37, -0.97); work (0.06)
C6: at (-0.37, -2.50, -1.75); moved by (-0.07, 0.02, -0.01); force (5.63, 4.44, -1.93); work (0.14)
C7: at (-1.19, -3.20, -1.09); moved by (0.05, 0.12, 0.01); force (-7.64, -5.98, 4.80); work (0.53)
N8: at (-1.59, -4.78, -1.67); moved by (-0.01, -0.16, 0.00); force (-1.24, 0.59, 0.03); work (0.04)
O9: at (-2.49, -5.50, -1.05); moved by (-0.09, -0.20, 0.03); force (3.19, 2.50, -1.87); work (0.42)
O10: at (-1.05, -5.04, -2.75); moved by (-0.04, -0.09, -0.04); force (-1.03, -0.11, 2.11); work (0.02)
C11: at (-2.01, -2.77, 0.17); moved by (-0.14, 0.14, 0.11); force (6.93, -1.45, -8.64); work (1.06)
C12: at (-1.38, -1.65, 0.54); moved by (0.17, 0.02, -0.05); force (-17.87, -11.71, 13.37); work (1.97)
P13: at (1.08, 2.63, 1.40); moved by (-0.03, -0.01, -0.20); force (-0.67, -1.78, 6.52); work (0.63)
C14: at (1.77, 3.68, 0.38); moved by (0.03, -0.02, 0.15); force (2.28, 6.08, -9.84); work (0.76)
C15: at (-0.52, 3.37, 1.74); moved by (0.08, 0.08, 0.03); force (-0.87, -4.78, -0.37); work (0.23)
H16: at (2.56, 0.81, -0.79); moved by (0.16, -0.10, 0.07); force (0.46, 1.43, -2.31); work (0.12)
H17: at (3.01, 0.76, 0.74); moved by (-0.01, -0.06, -0.04); force (5.12, 1.02, 5.02); work (0.16)
H18: at (1.96, -0.42, -0.08); moved by (-0.21, 0.14, -0.16); force (0.12, -4.29, 0.34); work (0.34)
H19: at (-1.16, 1.17, 1.13); moved by (-0.01, 0.26, 0.03); force (0.47, -2.00, -0.51); work (0.27)
H20: at (0.60, -0.57, -1.74); moved by (-0.12, 0.08, -0.03); force (-0.26, -0.31, 0.95); work (0.01)
H21: at (0.19, -2.83, -2.68); moved by (0.04, 0.04, -0.02); force (-0.99, 0.39, 1.21); work (0.02)
H22: at (-2.59, -3.50, 0.48); moved by (0.01, 0.05, -0.05); force (-2.79, -2.32, 2.25); work (0.13)
H23: at (-2.10, -1.47, 1.53); moved by (-0.06, -0.14, 0.03); force (2.00, 0.73, -1.32); work (0.13)
H24: at (2.77, 3.28, -0.22); moved by (0.05, -0.07, -0.13); force (-2.67, 0.97, 1.68); work (0.21)
H25: at (1.89, 4.90, 0.38); moved by (0.04, 0.18, -0.22); force (-0.08, -3.18, 1.33); work (0.43)
H26: at (0.84, 3.85, -0.65); moved by (-0.22, 0.15, -0.03); force (2.41, -0.69, 2.06); work (0.35)
H27: at (-1.08, 2.62, 2.43); moved by (0.09, -0.11, -0.02); force (0.87, 1.90, -0.58); work (0.06)
H28: at (-0.34, 4.33, 2.07); moved by (0.20, 0.01, 0.02); force (-0.25, 2.16, 0.84); work (0.01)
H29: at (-0.98, 3.22, 0.77); moved by (0.14, -0.04, 0.02); force (-0.75, 0.99, -0.30); work (0.08)

Sum of the work: 10.86 eV. Energy above the relaxed shape: 11.24 eV